**Calculated bond dissociation enthalpies (gas phase, 298.15 K, some bonds left out, ±2 kJ/mol)**

COC(C)c1cnsn1:

{"bond": "C-C", "radicals_formed": "CO[CH]c1cnsn1 + [CH3]", "bond_dissociation_enthalpy_kj_per_mol": 321}
{"bond": "C-H", "radicals_formed": "CO[C](C)c1cnsn1 + [H]", "bond_dissociation_enthalpy_kj_per_mol": 354}
{"bond": "C-O", "radicals_formed": "[CH3] + CC([O])c1cnsn1", "bond_dissociation_enthalpy_kj_per_mol": 357}
{"bond": "C-H", "radicals_formed": "[CH2]OC(C)c1cnsn1 + [H]", "bond_dissociation_enthalpy_kj_per_mol": 404}
{"bond": "C-C", "radicals_formed": "C[CH]OC + [c]1cnsn1", "bond_dissociation_enthalpy_kj_per_mol": 423}
{"bond": "C-H", "radicals_formed": "[CH2]C(OC)c1cnsn1 + [H]", "bond_dissociation_enthalpy_kj_per_mol": 432}
{"bond": "C-H", "radicals_formed": "COC(C)c1[c]nsn1 + [H]", "bond_dissociation_enthalpy_kj_per_mol": 474}

COC(C)c1nnco1:

{"bond": "C-O", "radicals_formed": "C[O] + C[CH]c1nnco1", "bond_dissociation_enthalpy_kj_per_mol": 311}
{"bond": "C-C", "radicals_formed": "CO[CH]c1nnco1 + [CH3]", "bond_dissociation_enthalpy_kj_per_mol": 327}
{"bond": "C-H", "radicals_formed": "CO[C](C)c1nnco1 + [H]", "bond_dissociation_enthalpy_kj_per_mol": 359}
{"bond": "C-O", "radicals_formed": "[CH3] + CC([O])c1nnco1", "bond_dissociation_enthalpy_kj_per_mol": 362}
{"bond": "C-H", "radicals_formed": "[CH2]OC(C)c1nnco1 + [H]", "bond_dissociation_enthalpy_kj_per_mol": 406}
{"bond": "C-H", "radicals_formed": "[CH2]C(OC)c1nnco1 + [H]", "bond_dissociation_enthalpy_kj_per_mol": 434}
{"bond": "C-C", "radicals_formed": "C[CH]OC + [c]1nnco1", "bond_dissociation_enthalpy_kj_per_mol": 459}
{"bond": "C-H", "radicals_formed": "COC(C)c1nn[c]o1 + [H]", "bond_dissociation_enthalpy_kj_per_mol": 505}

COC(C1CCCc2oc(N(C)C)cc21)n1cnnn1:

{"bond": "C-N", "radicals_formed": "C[N]c1cc2c(o1)CCCC2C(OC)n1cnnn1 + [CH3]", "bond_dissociation_enthalpy_kj_per_mol": 255}
{"bond": "C-C", "radicals_formed": "CO[CH]n1cnnn1 + CN(C)c1cc2c(o1)CCC[CH]2", "bond_dissociation_enthalpy_kj_per_mol": 326}
{"bond": "C-H", "radicals_formed": "COC(C1CC[CH]c2oc(N(C)C)cc21)n1cnnn1 + [H]", "bond_dissociation_enthalpy_kj_per_mol": 347}
{"bond": "C-O", "radicals_formed": "[CH3] + CN(C)c1cc2c(o1)CCCC2C([O])n1cnnn1", "bond_dissociation_enthalpy_kj_per_mol": 351}
{"bond": "C-O", "radicals_formed": "C[O] + CN(C)c1cc2c(o1)CCCC2[CH]n1cnnn1", "bond_dissociation_enthalpy_kj_per_mol": 365}
{"bond": "C-H", "radicals_formed": "COC([C]1CCCc2oc(N(C)C)cc21)n1cnnn1 + [H]", "bond_dissociation_enthalpy_kj_per_mol": 365}
{"bond": "C-H", "radicals_formed": "[CH2]N(C)c1cc2c(o1)CCCC2C(OC)n1cnnn1 + [H]", "bond_dissociation_enthalpy_kj_per_mol": 388}
{"bond": "C-H", "radicals_formed": "CO[C](C1CCCc2oc(N(C)C)cc21)n1cnnn1 + [H]", "bond_dissociation_enthalpy_kj_per_mol": 411}
{"bond": "C-H", "radicals_formed": "[CH2]OC(C1CCCc2oc(N(C)C)cc21)n1cnnn1 + [H]", "bond_dissociation_enthalpy_kj_per_mol": 411}
{"bond": "C-H", "radicals_formed": "COC(C1C[CH]Cc2oc(N(C)C)cc21)n1cnnn1 + [H]", "bond_dissociation_enthalpy_kj_per_mol": 412}
{"bond": "C-H", "radicals_formed": "COC(C1[CH]CCc2oc(N(C)C)cc21)n1cnnn1 + [H]", "bond_dissociation_enthalpy_kj_per_mol": 413}
{"bond": "C-N", "radicals_formed": "CO[CH]C1CCCc2oc(N(C)C)cc21 + C1=NN=N[N]1", "bond_dissociation_enthalpy_kj_per_mol": 425}
{"bond": "C-N", "radicals_formed": "COC(C1CCCc2o[c]cc21)n1cnnn1 + C[N]C", "bond_dissociation_enthalpy_kj_per_mol": 438}
{"bond": "C-H", "radicals_formed": "COC(C1CCCc2oc(N(C)C)[c]c21)n1cnnn1 + [H]", "bond_dissociation_enthalpy_kj_per_mol": 505}
{"bond": "C-H", "radicals_formed": "COC(C1CCCc2oc(N(C)C)cc21)n1[c]nnn1 + [H]", "bond_dissociation_enthalpy_kj_per_mol": 509}